One bond to hydrogen stretched or pressed, calculated positions (Å) and forces (kJ/mol/Å, ±0.9). Atoms in the order of the SMILES, hydrogens last

molecule	bond	relaxed length (Å)	length (Å)	force on H, away from its neighbour (kJ/mol/Å)	energy above the relaxed shape (kJ/mol)
Cc1ccc([C@H](NCO)C(=O)O)cc1	C1–H15	1.089	1.306	-382.7	51.2
OOC/C=C\C(F)F	C3–H10	1.088	1.002	356.0	14.1
CS/C=C\CC(N)=O	C5–H15	1.092	1.004	353.1	14.1
CP(C)[C@@H]1[C@H]2[C@H](N)[C@H]21	C4–H15	1.093	1.311	-350.1	47.6

**Cc1ccc([C@H](NCO)C(=O)O)cc1**

27
positions, forces
C 3.581 -1.030 -1.334 131.9 -256.7 146.0
C 2.271 -0.689 -0.684 6.5 -18.8 9.1
C 1.865 0.640 -0.540 8.5 0.1 -2.6
C 0.640 0.959 0.028 -3.6 -2.4 0.7
C -0.216 -0.050 0.472 0.0 2.1 -0.4
C -1.589 0.286 1.042 0.0 -3.0 2.8
N -2.542 0.887 0.131 -1.0 1.1 -4.3
C -2.792 0.181 -1.094 -1.2 2.0 0.8
O -1.817 0.324 -2.116 -0.3 0.2 -0.1
C -1.396 1.237 2.202 2.2 1.5 1.4
O -1.444 2.436 2.118 -0.7 -1.5 0.2
O -1.105 0.587 3.341 -0.7 -1.4 -3.2
C 0.187 -1.376 0.344 1.8 2.2 -3.5
C 1.415 -1.691 -0.230 -4.7 -0.3 0.7
H 4.135 -2.066 -0.763 -159.9 303.6 -169.6
H 4.275 -0.194 -1.277 9.6 -13.0 9.5
H 3.437 -1.271 -2.388 8.4 -17.5 7.9
H 2.519 1.433 -0.879 -0.3 0.6 0.6
H 0.342 1.995 0.123 0.3 1.1 -0.1
H -2.020 -0.637 1.435 0.7 0.5 -0.6
H -2.330 1.864 -0.025 -0.3 -0.1 0.3
H -3.708 0.567 -1.534 0.8 -0.1 0.7
H -2.939 -0.873 -0.846 0.0 -1.6 0.6
H -0.995 -0.063 -1.806 0.6 -0.3 -0.1
H -0.932 1.265 4.007 0.2 1.9 1.9
H -0.464 -2.167 0.692 -0.6 -1.7 0.8
H 1.711 -2.728 -0.323 1.7 1.5 0.6

**OOC/C=C\C(F)F**

14
positions, forces
O 0.415 -0.783 -1.942 -4.6 -1.7 1.2
O 1.458 -1.269 -1.065 1.7 -10.7 -4.2
C 1.478 -0.383 0.051 -23.9 -313.4 115.9
C 0.298 -0.601 0.949 2.6 -10.0 6.1
C -0.843 0.090 0.925 -0.3 2.0 -1.0
C -1.143 1.224 0.009 1.0 -0.5 0.5
F -1.471 2.325 0.740 -0.4 0.2 -0.6
F -2.242 0.912 -0.736 1.0 0.3 0.5
H -0.295 -1.409 -1.753 4.0 4.1 -0.9
H 1.554 0.560 -0.279 23.0 334.5 -119.6
H 2.402 -0.646 0.564 -1.1 -5.9 2.9
H 0.378 -1.429 1.643 -2.1 1.5 -0.7
H -1.654 -0.163 1.596 -0.7 -0.4 0.1
H -0.344 1.491 -0.675 -0.1 0.0 -0.3

**CS/C=C\CC(N)=O**

17
positions, forces
C -0.347 -2.603 1.688 0.9 -4.8 -0.9
S -0.498 -1.550 0.236 -1.2 1.3 -0.1
C -0.625 0.014 1.023 -0.7 -0.4 1.6
C -0.696 1.172 0.361 1.9 7.4 3.7
C -0.653 1.295 -1.134 95.6 284.5 140.0
C 0.749 1.653 -1.609 -0.8 8.8 3.5
N 1.635 0.619 -1.585 -4.7 -1.8 0.7
O 1.048 2.768 -1.985 3.2 0.4 -1.2
H 0.560 -2.374 2.242 0.4 0.9 0.6
H -1.219 -2.496 2.327 -0.5 0.4 -0.1
H -0.295 -3.627 1.326 0.2 2.0 0.7
H -0.639 -0.011 2.105 0.3 -0.4 -1.7
H -0.752 2.087 0.935 -0.1 -0.6 0.9
H -1.312 2.090 -1.473 2.6 5.4 2.9
H -0.941 0.434 -1.563 -100.8 -303.5 -149.8
H 1.408 -0.237 -1.108 0.5 -0.2 -0.2
H 2.600 0.839 -1.749 3.0 0.5 -0.8

**CP(C)[C@@H]1[C@H]2[C@H](N)[C@H]21**

20
positions, forces
C -1.746 -2.059 -0.431 -5.2 2.6 0.2
P -1.244 -0.413 -1.071 16.8 -15.6 2.3
C -0.296 -0.960 -2.547 -2.0 0.9 1.1
C 0.153 -0.091 0.054 214.0 -211.3 35.5
C -0.120 0.728 1.278 6.8 -19.3 -4.2
C 1.261 1.241 1.512 -2.0 4.0 2.4
N 1.363 2.482 2.234 1.0 2.5 -2.1
C 0.650 1.318 0.152 9.4 -17.7 -4.2
H -0.899 -2.741 -0.355 3.4 1.0 -0.4
H -2.198 -1.944 0.553 -0.1 0.0 -0.8
H -2.491 -2.493 -1.097 -0.2 -0.2 0.0
H 0.440 -1.726 -2.295 -1.4 1.9 2.3
H -0.985 -1.363 -3.288 -0.7 -0.1 -1.3
H 0.216 -0.107 -2.988 0.2 0.3 -0.4
H 1.039 -1.052 0.157 -236.5 256.7 -27.1
H -1.051 1.075 1.688 -1.1 -2.7 3.0
H 2.048 0.499 1.663 -2.9 -2.2 -3.5
H 2.226 2.954 2.000 -1.7 -0.7 0.5
H 1.382 2.310 3.229 -0.1 -0.8 0.3
H 0.402 2.186 -0.430 2.4 0.5 -3.5